# Heats of reaction (calculated, gas phase, 298.15 K, ±1.8 to 4 kJ/mol)

reaction,type,heat of reaction (kJ/mol),Gibbs energy of reaction (kJ/mol)
CC(Br)C=O + C -> CC + O=CCBr,exchange of groups with methane,26,22
CS(=O)C1C=CC(Br)C=C1 + [H][H] -> CS(=O)C1C=CC(Br)CC1,hydrogenation of the C=C bond,-107,-69
COc1ccc(C(N)(O)CC2CCC2)cc1 + C -> COc1ccc(C)cc1 + NC(O)CC1CCC1,exchange of groups with methane,30,12
CCCNc1cccc(C(C)(C)C)c1 + O[N+](=O)[O-] -> CCCNc1cc(C(C)(C)C)ccc1[N+](=O)[O-] + O,nitration of the aromatic ring with nitric acid,-144,-137
NCc1cccc(C(=O)Cc2ccccc2)c1 + [H][H] -> NCc1cccc(C(O)Cc2ccccc2)c1,hydrogenation of the C=O bond,-59,-22
NC=CC1CC1c1ccncc1 + C -> C=CN + CC1CC1c1ccncc1,exchange of groups with methane,24,15
COC(=O)c1cccc(NC(=O)CS)c1 + C -> COC=O + Cc1cccc(NC(=O)CS)c1,exchange of groups with methane,41,29
CC(N)(C#N)C(=O)O + C -> CC(C)(N)C#N + O=CO,exchange of groups with methane,11,3